**Calculated bond dissociation enthalpy by substituent (isolated molecules, 298.15 K, ±0.5 kcal/mol)**

| substituent | molecule | product | bond dissociation enthalpy (kcal/mol) |
| --- | --- | --- | --- |
| H | CC(O)c1ccco1 | CC([O])c1ccco1 + [H] | 107.2 |
| 4-pyridyl | OC(Cc1ccncc1)c1ccco1 | [O]C(Cc1ccncc1)c1ccco1 + [H] | 107.5 |
| methylthio | CSCC(O)c1ccco1 | CSCC([O])c1ccco1 + [H] | 108.2 |
| methoxy | COCC(O)c1ccco1 | COCC([O])c1ccco1 + [H] | 108.3 |
| ethynyl | C#CCC(O)c1ccco1 | C#CCC([O])c1ccco1 + [H] | 108.5 |
| carboxy | O=C(O)CC(O)c1ccco1 | [O]C(CC(=O)O)c1ccco1 + [H] | 110.0 |

| substituent | molecule | product | bond dissociation enthalpy (kcal/mol) |
| --- | --- | --- | --- |
| H | N#Cc1cccnc1 (3-cyanopyridine) | N#Cc1[c]nccc1 + [H] | 108.7 |
| cyclopropyl | N#Cc1cncc(C2CC2)c1 | N#Cc1[c]ncc(C2CC2)c1 + [H] | 109.0 |
| phenyl | N#Cc1cncc(-c2ccccc2)c1 | N#Cc1[c]ncc(-c2ccccc2)c1 + [H] | 109.0 |
| ethynyl | C#Cc1cncc(C#N)c1 | C#Cc1cn[c]c(C#N)c1 + [H] | 109.1 |
| methylsulfonyl | CS(=O)(=O)c1cncc(C#N)c1 | CS(=O)(=O)c1cn[c]c(C#N)c1 + [H] | 109.2 |
| trifluoromethyl | N#Cc1cncc(C(F)(F)F)c1 | N#Cc1[c]ncc(C(F)(F)F)c1 + [H] | 109.3 |
| methylthio | CSc1cncc(C#N)c1 | CSc1cn[c]c(C#N)c1 + [H] | 109.5 |
| nitro | N#Cc1cncc([N+](=O)[O-])c1 | N#Cc1[c]ncc([N+](=O)[O-])c1 + [H] | 109.7 |